Isomers of C10H14N2O (calculated, isolated molecules, 298.15 K, ±1 kJ/mol):

isomer,ΔH relative to the lowest isomer listed (kJ/mol)
CN(C)[C@@H]1N[C@H]1Oc1ccccc1,0.0
CN(C)[C@@H]1N[C@@H]1Oc1ccccc1,7.1